**Conformers of CC(=O)[C@]12CCCCCN[C@@H]1[C@@H](CCO)CCC2, calculated (isolated molecules, atoms numbered as in the SMILES, hydrogens last, ±0.4 kJ/mol)**

conformer: shape | energy above the lowest (kJ/mol)
1: C1-C2-C4-C5 -76°; C11-C12-C13-C14 -94°; C12-C13-C14-O15 77°; C13-C14-O15-H39 -34°; C2 on C4 axial; C5 on C4 equatorial; N10 on C11 equatorial; C13 on C12 equatorial; hydrogen bond N10-H···O3 2.16 Å; hydrogen bond O15-H···N10 1.81 Å | 0.00
2: C1-C2-C4-C5 -35°; C11-C12-C13-C14 -173°; C12-C13-C14-O15 171°; C13-C14-O15-H39 177°; C2 on C4 axial; C5 on C4 equatorial; N10 on C11 equatorial; C13 on C12 equatorial | 10.27
3: C1-C2-C4-C5 -67°; C11-C12-C13-C14 177°; C12-C13-C14-O15 56°; C13-C14-O15-H39 176°; C2 on C4 axial; C5 on C4 equatorial; N10 on C11 equatorial; C13 on C12 equatorial; hydrogen bond N10-H···O3 2.20 Å | 11.25
4: C1-C2-C4-C5 -67°; C11-C12-C13-C14 55°; C12-C13-C14-O15 178°; C13-C14-O15-H39 -54°; C2 on C4 axial; C5 on C4 equatorial; N10 on C11 equatorial; C13 on C12 equatorial; hydrogen bond N10-H···O3 2.23 Å | 12.07
5: C1-C2-C4-C5 -75°; C11-C12-C13-C14 -180°; C12-C13-C14-O15 54°; C13-C14-O15-H39 53°; C2 on C4 axial; C5 on C4 equatorial; N10 on C11 equatorial; C13 on C12 equatorial; hydrogen bond N10-H···O3 2.19 Å | 12.36